# Calculated proton affinities (isolated molecules, 298.15 K, ±0.02 eV)

## C#Cc1cc(C(=O)O)n[nH]1

ion formed	atom	proton affinity (eV)
C#Cc1cc(C(=O)O)[nH+][nH]1	N	9.051
C#Cc1cc(C(O)=[OH+])n[nH]1	O	8.772
C#Cc1cc(C(=O)[OH2+])n[nH]1	O	7.900

## CCOC1CCNCC1

ion formed	atom	proton affinity (eV)
CCOC1CC[NH2+]CC1	N	9.958